Enthalpies of isomers, calculated (isolated molecules, 298.15 K, machine-learned potential, ±0.3 kcal/mol)

**C8H15NO**

| isomer | enthalpy above the lowest of these (kcal/mol) |
| --- | --- |
| CCCC(=O)/N=C/C(C)C | 0.0 |
| CN(C)[C@H]1CCC[C@@H]1C=O | 14.3 |
| C=CCC/C(O)=C/N(C)C | 30.9 |
| C=CC/C(CCOC)=N\C | 37.9 |
| C=C[C@H](N)C[C@@H](C=C)OC | 38.2 |

**C14H18S**

| isomer | enthalpy above the lowest of these (kcal/mol) |
| --- | --- |
| C=C[C@@H](C[C@@H](C=C)C1CC1)c1cccs1 | 0.0 |
| C=C[C@H](C[C@@H](C=C)C1CC1)c1cccs1 | 0.2 |